Distorted molecules: computed positions (Å), displacements from the relaxed shape (Å), forces (kJ/mol/Å, ±0.9) and work on the way back, half of force times distance (kJ/mol); atoms in the order of the SMILES, hydrogens last

# C#C[C@@H]1C=C1[S@](C)=O

atom  x (Å)   y (Å)   z (Å)   dx (Å)  dy (Å)  dz (Å)  Fx (kJ/mol/Å)  Fy (kJ/mol/Å)  Fz (kJ/mol/Å)  work (kJ/mol)
C1    0.519   0.468   3.254   0.029   -0.041  -0.059  -475.1         -180.4         1982.8         61.7
C2    0.810   0.611   2.231   0.094   0.074   0.103   479.0          256.3          -2153.6        78.9
C3    1.001   0.725   0.649   0.012   0.157   -0.059  161.4          -262.8         418.3          32.0
C4    0.390   1.786   -0.105  -0.046  0.098   0.039   -249.4         -695.7         -25.3          28.8
C5    -0.175  0.500   -0.237  -0.027  -0.043  0.053   234.3          496.8          12.3           13.5
S6    -1.412  -0.442  -0.912  0.103   -0.075  -0.010  -567.8         570.2          -117.5         50.0
C7    -0.592  -1.658  -1.649  -0.080  -0.030  0.054   298.2          -49.4          -455.9         23.5
O8    -2.147  0.581   -2.097  0.015   0.157   -0.133  247.2          -338.2         335.1          47.0
H9    0.373   0.536   4.330   0.086   0.048   -0.025  -8.7           -41.1          -97.2          0.1
H10   1.986   0.222   0.435   0.057   0.112   0.014   -86.5          77.7           -25.4          -1.7
H11   0.590   2.725   -0.352  0.093   -0.013  -0.002  14.5           357.0          -111.6         1.5
H12   0.074   -1.107  -2.443  -0.024  0.046   0.025   -108.9         -110.0         97.2           0.0
H13   -1.308  -2.285  -2.240  -0.101  0.048   -0.089  78.4           15.0           104.3          8.2
H14   0.141   -2.058  -0.973  0.039   0.066   -0.020  -16.7          -95.6          36.3           3.8

Sum of the work: 347.5 kJ/mol. Energy above the relaxed shape: 368.2 kJ/mol

# CC(=O)C[C@@H]1CC[C@@H](C2CC2)C1

atom  x (Å)   y (Å)   z (Å)   dx (Å)  dy (Å)  dz (Å)  Fx (kJ/mol/Å)  Fy (kJ/mol/Å)  Fz (kJ/mol/Å)  work (kJ/mol)
C1    -3.700  1.653   2.145   0.109   0.043   -0.060  -451.7         -149.1         344.9          38.2
C2    -2.922  1.025   1.097   0.049   -0.015  0.010   -168.0         22.9           -267.2         5.6
O3    -3.548  0.586   0.096   -0.071  0.046   -0.009  221.5          44.3           202.7          7.8
C4    -1.456  1.166   1.302   0.014   0.032   0.039   91.6           -82.2          -232.9         5.2
C5    -0.625  0.340   0.303   0.046   0.044   0.015   -174.1         -122.5         -76.6          7.3
C6    -0.823  -1.219  0.543   -0.024  -0.006  0.058   289.5          131.6          -54.3          5.4
C7    0.423   -1.759  -0.347  0.073   0.020   0.006   -331.6         -135.3         15.0           13.4
C8    1.462   -0.731  -0.333  -0.005  -0.030  -0.002  253.8          215.1          26.6           3.9
C9    2.001   -0.321  -1.720  0.068   0.026   -0.002  -407.9         -106.5         43.6           15.3
C10   3.325   0.156   -1.927  0.010   -0.044  -0.004  174.6          291.9          -57.3          5.4
C11   3.043   -1.191  -2.352  0.068   0.004   0.036   -190.6         103.0          -282.9         11.4
C12   0.877   0.514   0.387   0.037   0.008   -0.012  -174.7         -120.3         -72.2          3.3
H13   -3.756  0.923   3.127   0.010   -0.006  0.070   30.5           128.1          -224.0         8.1
H14   -3.381  2.573   2.639   0.032   0.005   0.101   23.0           9.1            -67.6          3.0
H15   -4.863  1.679   1.821   -0.024  -0.037  -0.061  271.9          27.8           67.0           5.8
H16   -1.178  2.212   1.214   0.036   0.018   0.047   -23.7          30.5           7.1            0.0
H17   -1.244  0.860   2.287   -0.022  -0.005  -0.008  36.5           -31.1          131.7          0.9
H18   -1.028  0.532   -0.739  -0.030  -0.004  -0.011  46.6           -4.9           100.6          1.2
H19   -1.762  -1.554  0.167   0.012   0.043   -0.026  -60.9          -41.4          18.8           1.5
H20   -0.598  -1.437  1.621   0.048   0.006   0.076   -57.8          0.8            -82.2          4.5
H21   0.027   -1.948  -1.366  0.011   -0.021  0.015   25.5           19.3           41.2           -0.2
H22   0.724   -2.731  0.034   0.025   0.013   0.023   25.3           -4.5           -1.4           -0.3
H23   2.321   -1.081  0.271   -0.014  -0.017  0.045   -15.5          14.6           -35.2          0.8
H24   1.123   0.038   -2.372  -0.039  -0.017  -0.007  159.6          -42.5          76.7           3.0
H25   3.440   0.920   -2.703  -0.024  -0.039  -0.028  19.3           -29.0          36.8           0.2
H26   3.946   0.299   -1.074  0.001   0.004   -0.024  39.9           13.9           46.4           0.5
H27   3.385   -1.955  -1.810  0.008   0.066   0.010   123.2          -274.4         185.8          7.6
H28   2.894   -1.363  -3.407  -0.003  0.005   0.043   28.2           -15.2          -0.2           0.1
H29   1.134   1.457   0.004   -0.041  0.002   0.022   85.3           110.7          -56.2          2.3
H30   0.995   0.497   1.425   -0.123  0.003   -0.031  110.7          -4.5           165.4          9.4

Sum of the work: 170.5 kJ/mol. Energy above the relaxed shape: 172.9 kJ/mol